Bonds broken and formed, calculated (gas phase, 298.15 K, bond dissociation enthalpies in kJ/mol, ±2 kJ/mol)

COC(=O)CC(N)CC#N + O -> COO + N#CCC(N)CC=O
Broken: O-C in COC(=O)CC(N)CC#N 424.8, O-H in O 496.4
Formed: O-O in COO 184.3, C-H in N#CCC(N)CC=O 377.2
ΔH = 921.2 - 561.5 = 359.7 kJ/mol

COC(=O)CC(N)CC(=O)O + OO -> O=C(O)CO + COC(=O)CC(N)O
Broken: C-C in COC(=O)CC(N)CC(=O)O 335.3, O-O in OO 209.5
Formed: C-O in O=C(O)CO 379.1, C-O in COC(=O)CC(N)O 398.3
ΔH = 544.8 - 777.4 = -232.6 kJ/mol